# Bond lengths and angles of O=C(N[C@@]1(NO)CC[C@@H]2CCO[C@@H]21)[C@H]1SC[C@@H]2CCCCC[C@H]21, computed (gas phase, atoms numbered as in the SMILES, hydrogens last)

bond: length (Å)
- O1=C2: 1.225
- C2-N3: 1.351
- N3-C4: 1.456
- C4-N5: 1.456
- N5-O6: 1.437
- C4-C7: 1.527
- C7-C8: 1.533
- C8-C9: 1.542
- C9-C10: 1.531
- C10-C11: 1.520
- C11-O12: 1.428
- O12-C13: 1.425
- C2-C14: 1.526
- C14-S15: 1.825
- S15-C16: 1.825
- C16-C17: 1.521
- C17-C18: 1.527
- C18-C19: 1.527
- C19-C20: 1.526
- C20-C21: 1.530
- C21-C22: 1.530
- C22-C23: 1.536
- C13-C4: 1.539
- C23-C14: 1.547
- C13-C9: 1.542
- C23-C17: 1.528

angle: value (degrees)
- O1-C2-N3: 124.1
- O1-C2-C14: 119.2
- N3-C2-C14: 116.6
- C2-N3-C4: 124.5
- N3-C4-N5: 109.3
- N3-C4-C7: 114.9
- N3-C4-C13: 113.3
- N5-C4-C7: 109.7
- N5-C4-C13: 106.2
- C7-C4-C13: 102.8
- C4-N5-O6: 108.6
- C4-C7-C8: 103.7
- C7-C8-C9: 105.1
- C8-C9-C10: 117.2